Computed positions (Å), a relaxed molecule. Atoms in the order of the SMILES, hydrogens last

atom x y z
C1 0.779 1.802 2.355
C2 -0.548 1.603 2.171
O3 -0.767 0.752 1.134
C4 0.456 0.399 0.647
C5 0.469 -0.567 -0.472
C6 -0.469 -0.266 -1.639
C7 -0.929 -1.663 -2.029
N8 -0.690 -2.497 -0.822
N9 0.041 -1.936 0.000
C10 1.436 1.013 1.357
H11 1.232 2.427 3.104
H12 -1.424 1.973 2.668
H13 1.505 -0.691 -0.794
H14 -1.307 0.335 -1.293
H15 0.033 0.259 -2.444
H16 -1.977 -1.743 -2.304
H17 -0.333 -2.106 -2.829
H18 2.494 0.908 1.192

Bonds of each atom but hydrogen, with their lengths:
C1: C2 1.354, C10 1.432, H11 1.076
C2: C1 1.354, O3 1.359, H12 1.073
O3: C2 1.359, C4 1.363
C4: O3 1.363, C5 1.478, C10 1.357
C5: C4 1.478, C6 1.527, N9 1.510, H13 1.092
C6: C5 1.527, C7 1.522, H14 1.088, H15 1.084
C7: C6 1.522, N8 1.486, H16 1.086, H17 1.092
N8: C7 1.486, N9 1.235
N9: C5 1.510, N8 1.235
C10: C1 1.432, C4 1.357, H18 1.076

Double bond: N8=N9
Aromatic bonds: C1:C2, C1:C10, C2:O3, O3:C4, C4:C10

SMILES: c1coc([C@@H]2CCN=N2)c1